**Heats of reaction, calculated (isolated molecules, 298.15 K, ±3 kJ/mol)**

reaction: reaction enthalpy (kJ/mol)
CC(C)(C)c1ccnc(CN)n1 + nitric acid, O[N+](=O)[O-] = CC(C)(C)c1cc([N+](=O)[O-])nc(CN)n1 + water, O: -117.5
CC(C)(C)c1ccnc(CN)n1 + chlorine, ClCl = CC(C)(C)c1cc(Cl)nc(CN)n1 + hydrogen chloride, Cl: -132.2
CC(C)(C)c1ccnc(CN)n1 + nitric acid, O[N+](=O)[O-] = CC(C)(C)c1nc(CN)ncc1[N+](=O)[O-] + water, O: -88.1
CC(C)(C)c1ccnc(CN)n1 + chlorine, ClCl = CC(C)(C)c1ccnc(C(N)Cl)n1 + hydrogen chloride, Cl: -144.3
CC(C)(C)c1ccnc(CN)n1 + chlorine, ClCl = CC(C)(C)c1nc(CN)ncc1Cl + hydrogen chloride, Cl: -103.0
CC(C)(C)c1ccnc(CN)n1 + methane, C = methylamine, CN + Cc1nccc(C(C)(C)C)n1: 17.3
CC(C)(C)c1ccnc(CN)n1 + chlorine, ClCl = CC(C)(CCl)c1ccnc(CN)n1 + hydrogen chloride, Cl: -122.2